Calculated positions (Å) and forces (eV/Å, ±0.009), a distorted molecule. Atoms in the order of the SMILES, hydrogens last

# COS(=O)(=O)OCCl

Energy above the relaxed shape: 1.986 eV

atom,x (Å),y (Å),z (Å),Fx (eV/Å),Fy (eV/Å),Fz (eV/Å)
C1,-0.173,1.508,0.898,-6.730,5.958,-2.034
O2,-1.067,0.504,0.508,1.051,-1.394,0.346
S3,-0.322,-0.818,0.855,-0.280,-1.791,-0.193
O4,-1.194,-1.861,0.471,-0.003,-0.127,0.034
O5,0.262,-0.736,2.137,-0.034,-0.038,-0.061
O6,0.925,-0.787,-0.138,-0.008,0.003,0.037
C7,0.706,-1.118,-1.494,-0.020,-0.020,-0.036
Cl8,0.280,0.309,-2.460,-0.001,0.002,0.016
H9,-1.125,2.514,0.652,2.741,-2.109,0.738
H10,0.471,1.864,0.195,2.378,-0.100,-1.635
H11,-0.100,1.725,1.886,0.896,-0.393,2.777
H12,-0.094,-1.843,-1.589,0.001,0.010,0.004
H13,1.651,-1.492,-1.865,0.008,0.001,0.008

Bond to hydrogen, length, relaxed length, force on H away from its neighbour:
C1–H9 1.407 1.083 -3.492
C1–H10 1.018 1.086 2.599
C1–H11 1.014 1.085 2.686
C7–H12 1.084 1.084 -0.008
C7–H13 1.082 1.082 0.004